Tautomers (calculated, isolated molecules, 298.15 K, ±0.4 kcal/mol):

tautomer A: tautomer B; ΔH (A to B) (kcal/mol); ΔG (A to B) (kcal/mol)
CC(=O)C1CCCOC1: CC(O)=C1CCCOC1; 12.0; 12.0
CC(=O)C1CCCOC1: C=C(O)C1CCCOC1; 11.0; 11.6
CC(=O)C1CCNCN1: C=C(O)C1CCNCN1; 9.0; 10.0
CC(=O)C1CCNCN1: CC(O)=C1CCNCN1; 5.7; 6.1
CC(=O)C1CCNN1: CC(O)=C1CCNN1; 7.7; 7.9
CC(=O)C1CCNN1: C=C(O)C1CCNN1; 12.4; 12.8
CC(=O)C1CCSC1: CC(O)=C1CCSC1; 10.7; 10.3
CC(=O)C1CCSC1: C=C(O)C1CCSC1; 11.4; 11.4